**Tautomeric equilibria (calculated, gas phase, 298.15 K, ±1.2 to 3 kJ/mol)**

tautomer A,tautomer B,ΔH (A to B) (kJ/mol),ΔG (A to B) (kJ/mol),B at equilibrium (%)
Cc1cn[nH]c1C(F)F,Cc1c[nH]nc1C(F)F,-11.2,-9.9,98
Cc1cn[nH]n1,Cc1cnn[nH]1,15.5,16.2,<1
Cc1cn[nH]n1,Cc1c[nH]nn1,14.5,14.8,<1
Cc1cnc(C(C)(C)C)c(Nc2c[nH]cn2)c1,Cc1cnc(C(C)(C)C)c(Nc2cnc[nH]2)c1,8.5,7.5,5
Cc1cnc(C(C)C)o1,CC1=CNC(=C(C)C)O1,100.8,98.4,<1
Cc1cnc(C(F)F)[nH]1,Cc1c[nH]c(C(F)F)n1,-1.1,-1.0,60
Cc1cnc(C(N)=O)c2cc(C(C)(C)C)nnc12,C=c1cnc(=C(N)O)c2cc(C(C)(C)C)nnc12,119.4,122.9,<1
Cc1cnc(C(N)=O)c2cc(C(C)(C)C)nnc12,C=C1C=NC(C(=N)O)c2cc(C(C)(C)C)nnc21,144.0,146.7,<1
Cc1cnc(C(N)=O)c2cc(C(C)(C)C)nnc12,C=C1C=NC(C(N)=O)c2cc(C(C)(C)C)nnc21,87.4,88.9,<1
Cc1cnc(C(N)=O)c2cc(C(C)(C)C)nnc12,Cc1cnc(C(=N)O)c2cc(C(C)(C)C)nnc12,50.8,52.8,<1